## Bond strengths (calculated, gas phase, 298.15 K, some bonds left out, ±1.9 kJ/mol)

### OCC1CCCCN1

bond,radicals formed,bond dissociation enthalpy (kJ/mol)
C-C,[CH2]O + [CH]1CCCCN1,341.9
C-H,OC[C]1CCCCN1 + [H] (hydrogen atom),379.6
C-H,OCC1CCC[CH]N1 + [H] (hydrogen atom),386.7
C-H,O[CH]C1CCCCN1 + [H] (hydrogen atom),392.7
N-H,OCC1CCCC[N]1 + [H] (hydrogen atom),396.0
C-O,[OH] (hydroxyl radical) + [CH2]C1CCCCN1,401.5
C-H,OCC1C[CH]CCN1 + [H] (hydrogen atom),413.4
C-H,OCC1CC[CH]CN1 + [H] (hydrogen atom),416.3
C-H,OCC1[CH]CCCN1 + [H] (hydrogen atom),419.1
O-H,[O]CC1CCCCN1 + [H] (hydrogen atom),440.8

### NC1NC(=O)NC1=O

bond,radicals formed,bond dissociation enthalpy (kJ/mol)
C-N,[NH2] (amino radical) + O=C1[CH]NC(=O)N1,311.4
C-H,N[C]1NC(=O)NC1=O + [H] (hydrogen atom),332.9
N-H,[NH]C1NC(=O)NC1=O + [H] (hydrogen atom),424.5
N-H,NC1[N]C(=O)NC1=O + [H] (hydrogen atom),459.9

### CC(=O)CCOC(=S)CCC(=O)O

bond,radicals formed,bond dissociation enthalpy (kJ/mol)
C-O,[CH2]CC(C)=O + [O]C(=S)CCC(=O)O,269.1
C-C,[CH2]C(=S)OCCC(C)=O + [CH2]C(=O)O,318.5
C-C,[CH2]C(C)=O + [CH2]OC(=S)CCC(=O)O,355.0
C-C,C[C]=O (acetyl radical) + [CH2]COC(=S)CCC(=O)O,356.5
C-C,[CH3] (methyl radical) + O=[C]CCOC(=S)CCC(=O)O,359.5
C-H,CC(=O)CCOC(=S)[CH]CC(=O)O + [H] (hydrogen atom),374.0
C-C,CC(=O)CCO[C]=S + [CH2]CC(=O)O,376.6
C-C,[CH2]CC(=S)OCCC(C)=O + O=[C]O,392.8
C-H,CC(=O)CCOC(=S)C[CH]C(=O)O + [H] (hydrogen atom),392.8
C-H,CC(=O)[CH]COC(=S)CCC(=O)O + [H] (hydrogen atom),396.6
C-H,[CH2]C(=O)CCOC(=S)CCC(=O)O + [H] (hydrogen atom),397.2
C-O,CC(=O)CC[O] + O=C(O)CC[C]=S,400.7
C-H,CC(=O)C[CH]OC(=S)CCC(=O)O + [H] (hydrogen atom),403.0
O-H,CC(=O)CCOC(=S)CCC([O])=O + [H] (hydrogen atom),451.7
C-O,CC(=O)CCOC(=S)CC[C]=O + [OH] (hydroxyl radical),457.0